Bond dissociation enthalpy by substituent, computed (isolated molecules, 298.15 K, machine-learned potential, ±0.02 eV)

substituent: molecule | product | bond dissociation enthalpy (eV)
hydroxymethyl: O=C(O)c1cccc(CO)c1 | O=C(O)c1[c]ccc(CO)c1 + [H] | 4.947
methylsulfonyl: CS(=O)(=O)c1cccc(C(=O)O)c1 | CS(=O)(=O)c1cc[c]c(C(=O)O)c1 + [H] | 4.965
phenyl: O=C(O)c1cccc(-c2ccccc2)c1 | O=C(O)c1[c]ccc(-c2ccccc2)c1 + [H] | 4.951
aminomethyl: NCc1cccc(C(=O)O)c1 | NCc1cc[c]c(C(=O)O)c1 + [H] | 4.943
acetyl: CC(=O)c1cccc(C(=O)O)c1 | CC(=O)c1cc[c]c(C(=O)O)c1 + [H] | 4.945
hydroxy: O=C(O)c1cccc(O)c1 | O=C(O)c1[c]ccc(O)c1 + [H] | 4.981
trifluoromethyl: O=C(O)c1cccc(C(F)(F)F)c1 | O=C(O)c1[c]ccc(C(F)(F)F)c1 + [H] | 4.963
cyano: N#Cc1cccc(C(=O)O)c1 | N#Cc1cc[c]c(C(=O)O)c1 + [H] | 4.967
formyl: O=Cc1cccc(C(=O)O)c1 | O=Cc1cc[c]c(C(=O)O)c1 + [H] | 4.947
ethyl: CCc1cccc(C(=O)O)c1 | CCc1cc[c]c(C(=O)O)c1 + [H] | 4.946
H: benzoic acid, O=C(O)c1ccccc1 | O=C(O)c1[c]cccc1 + [H] | 4.936
chloro: O=C(O)c1cccc(Cl)c1 | O=C(O)c1[c]ccc(Cl)c1 + [H] | 4.972
bromo: O=C(O)c1cccc(Br)c1 | O=C(O)c1[c]ccc(Br)c1 + [H] | 4.969
vinyl: C=Cc1cccc(C(=O)O)c1 | C=Cc1cc[c]c(C(=O)O)c1 + [H] | 4.952
methylthio: CSc1cccc(C(=O)O)c1 | CSc1cc[c]c(C(=O)O)c1 + [H] | 4.967
ethynyl: C#Cc1cccc(C(=O)O)c1 | C#Cc1cc[c]c(C(=O)O)c1 + [H] | 4.957
nitro: O=C(O)c1cccc([N+](=O)[O-])c1 | O=C(O)c1[c]ccc([N+](=O)[O-])c1 + [H] | 4.979
methyl: Cc1cccc(C(=O)O)c1 | Cc1cc[c]c(C(=O)O)c1 + [H] | 4.948
acetoxy: CC(=O)Oc1cccc(C(=O)O)c1 | CC(=O)Oc1cc[c]c(C(=O)O)c1 + [H] | 4.967
tert-butyl: CC(C)(C)c1cccc(C(=O)O)c1 | CC(C)(C)c1cc[c]c(C(=O)O)c1 + [H] | 4.949

methoxy: COc1cccc(C(C)(C)C)c1 | COc1cc[c]c(C(C)(C)C)c1 + [H] | 4.869
cyano: CC(C)(C)c1cccc(C#N)c1 | CC(C)(C)c1[c]ccc(C#N)c1 + [H] | 4.845
benzyl: CC(C)(C)c1cccc(Cc2ccccc2)c1 | CC(C)(C)c1[c]ccc(Cc2ccccc2)c1 + [H] | 4.838
isopropyl: CC(C)c1cccc(C(C)(C)C)c1 | CC(C)c1cc[c]c(C(C)(C)C)c1 + [H] | 4.837
hydroxymethyl: CC(C)(C)c1cccc(CO)c1 | CC(C)(C)c1[c]ccc(CO)c1 + [H] | 4.836
H: tert-butylbenzene, CC(C)(C)c1ccccc1 | CC(C)(C)c1[c]cccc1 + [H] | 4.823
methylthio: CSc1cccc(C(C)(C)C)c1 | CSc1cc[c]c(C(C)(C)C)c1 + [H] | 4.841
mercapto: CC(C)(C)c1cccc(S)c1 | CC(C)(C)c1[c]ccc(S)c1 + [H] | 4.857
ethyl: CCc1cccc(C(C)(C)C)c1 | CCc1cc[c]c(C(C)(C)C)c1 + [H] | 4.835
dimethylamino: CN(C)c1cccc(C(C)(C)C)c1 | CN(C)c1cc[c]c(C(C)(C)C)c1 + [H] | 4.874
amino: CC(C)(C)c1cccc(N)c1 | CC(C)(C)c1[c]ccc(N)c1 + [H] | 4.871
bromo: CC(C)(C)c1cccc(Br)c1 | CC(C)(C)c1[c]ccc(Br)c1 + [H] | 4.855
chloro: CC(C)(C)c1cccc(Cl)c1 | CC(C)(C)c1[c]ccc(Cl)c1 + [H] | 4.860
methoxycarbonyl: COC(=O)c1cccc(C(C)(C)C)c1 | COC(=O)c1cc[c]c(C(C)(C)C)c1 + [H] | 4.833
acetamido: CC(=O)Nc1cccc(C(C)(C)C)c1 | CC(=O)Nc1cc[c]c(C(C)(C)C)c1 + [H] | 4.861
hydroxy: CC(C)(C)c1cccc(O)c1 | CC(C)(C)c1[c]ccc(O)c1 + [H] | 4.872
formyl: CC(C)(C)c1cccc(C=O)c1 | CC(C)(C)c1[c]ccc(C=O)c1 + [H] | 4.833
fluoro: CC(C)(C)c1cccc(F)c1 | CC(C)(C)c1[c]ccc(F)c1 + [H] | 4.872
acetyl: CC(=O)c1cccc(C(C)(C)C)c1 | CC(=O)c1cc[c]c(C(C)(C)C)c1 + [H] | 4.833
methyl: Cc1cccc(C(C)(C)C)c1 | Cc1cc[c]c(C(C)(C)C)c1 + [H] | 4.838

methylsulfonyl: CS(=O)(=O)[SiH2]OCS | CS(=O)(=O)[SiH2]O[CH]S + [H] | 4.116
hydroxy: O[SiH2]OCS | O[SiH2]O[CH]S + [H] | 4.105
acetoxy: CC(=O)O[SiH2]OCS | CC(=O)O[SiH2]O[CH]S + [H] | 4.109
isopropyl: CC(C)[SiH2]OCS | CC(C)[SiH2]O[CH]S + [H] | 3.996
H: [SiH3]OCS | [SiH3]O[CH]S + [H] | 3.996
carboxy: O=C(O)[SiH2]OCS | O=C(O)[SiH2]O[CH]S + [H] | 4.041